# Calculated acidities (gas phase, 298.15 K, ±2 kJ/mol)

## COCNC(=O)NCOC(C)=O

ion formed: atom | deprotonation enthalpy (kJ/mol)
- COCNC(=O)[N-]COC(C)=O: N | 1466.2
- COC[N-]C(=O)NCOC(C)=O: N | 1469.0
- [CH2-]C(=O)OCNC(=O)NCOC: C | 1507.6

## CS(=O)(=O)CNC(=O)NCC#N

- CS(=O)(=O)CNC(=O)[N-]CC#N: N | 1386.1
- CS(=O)(=O)C[N-]C(=O)NCC#N: N | 1393.7
- CS(=O)(=O)CNC(=O)N[CH-]C#N: C | 1444.6
- CS(=O)(=O)[CH-]NC(=O)NCC#N: C | 1449.5
- [CH2-]S(=O)(=O)CNC(=O)NCC#N: C | 1459.7

## CS(=O)(=O)CNC(=O)NCC(=O)O

- CS(=O)(=O)CNC(=O)NCC(=O)[O-]: O | 1362.0
- CS(=O)(=O)C[N-]C(=O)NCC(=O)O: N | 1367.1
- CS(=O)(=O)CNC(=O)[N-]CC(=O)O: N | 1403.6
- CS(=O)(=O)CNC(=O)N[CH-]C(=O)O: C | 1429.5
- [CH2-]S(=O)(=O)CNC(=O)NCC(=O)O: C | 1452.6
- CS(=O)(=O)[CH-]NC(=O)NCC(=O)O: C | 1483.6

## CS(=O)(=O)CNC(=O)NCC(N)=O

- CS(=O)(=O)C[N-]C(=O)NCC(N)=O: N | 1392.5
- CS(=O)(=O)CNC(=O)[N-]CC(N)=O: N | 1398.0
- CS(=O)(=O)CNC(=O)NCC([NH-])=O: N | 1413.0
- CS(=O)(=O)[CH-]NC(=O)NCC(N)=O: C | 1452.3
- [CH2-]S(=O)(=O)CNC(=O)NCC(N)=O: C | 1463.1
- CS(=O)(=O)CNC(=O)N[CH-]C(N)=O: C | 1472.6

## CS(=O)(=O)CNC(=O)NCCO

- CS(=O)(=O)C[N-]C(=O)NCCO: N | 1411.5
- CS(=O)(=O)CNC(=O)[N-]CCO: N | 1418.8
- CS(=O)(=O)[CH-]NC(=O)NCCO: C | 1472.5
- [CH2-]S(=O)(=O)CNC(=O)NCCO: C | 1479.5

## CS(=O)(=O)CNC(=O)NCCl

- CS(=O)(=O)C[N-]C(=O)NCCl: N | 1395.7
- CS(=O)(=O)CNC(=O)[N-]CCl: N | 1400.6
- CS(=O)(=O)[CH-]NC(=O)NCCl: C | 1458.9
- [CH2-]S(=O)(=O)CNC(=O)NCCl: C | 1471.7